Distorted molecules, calculated positions (Å) and forces (eV/Å, ±0.009). Atoms in the order of the SMILES, hydrogens last

## C=C(C)CC(C)=O

Energy above the relaxed shape: 0.319 eV

17
positions, forces
C 0.849 -1.754 0.588 -0.739 2.031 -1.342
C 0.448 -0.822 -0.356 1.110 -2.990 2.615
C 1.391 -0.362 -1.386 -0.877 0.093 -1.536
C -0.963 -0.371 -0.326 -0.160 1.449 -3.169
C -1.014 1.149 -0.089 0.077 -1.330 2.420
C -0.866 1.537 1.395 -0.335 0.491 -1.235
O -1.144 1.953 -0.951 -0.111 0.959 -1.347
H 0.193 -2.051 1.383 -0.318 -0.210 0.110
H 1.857 -2.097 0.645 0.506 -0.202 -0.139
H 2.396 -0.716 -1.285 0.445 -0.209 0.409
H 1.045 -0.685 -2.392 0.095 0.158 0.483
H 1.373 0.710 -1.423 0.240 0.694 -0.094
H -1.532 -0.910 0.380 -0.576 -0.497 0.845
H -1.402 -0.505 -1.374 0.376 0.017 1.330
H -0.833 2.633 1.456 -0.161 -0.445 0.225
H 0.033 1.105 1.783 0.562 -0.222 0.252
H -1.698 1.090 1.932 -0.132 0.214 0.171

## C=C/C=C(/OC)C(=O)C(N)=O

Energy above the relaxed shape: 0.765 eV

20
positions, forces
C 3.256 0.614 1.131 -3.481 1.620 1.514
C 1.870 0.582 1.021 2.234 -0.044 0.585
C 1.201 -0.312 0.096 2.682 0.522 0.656
C -0.092 -0.444 -0.048 -1.744 -0.318 -1.497
O -0.679 -1.225 -0.985 -2.716 1.212 1.665
C 0.058 -1.826 -1.917 1.554 -3.344 -1.290
C -1.111 0.356 0.658 0.359 -0.511 -0.712
O -1.024 0.550 1.838 -0.399 0.499 1.109
C -2.233 0.982 -0.171 -1.848 1.911 -1.204
N -3.366 1.255 0.602 5.166 -3.206 1.372
O -2.117 1.352 -1.354 0.105 -1.119 2.300
H 3.889 0.036 0.568 1.209 -1.337 -1.366
H 3.712 1.273 1.873 -0.184 -0.198 -0.296
H 1.281 1.186 1.704 0.105 -0.042 -0.218
H 1.909 -0.874 -0.499 -0.321 -0.175 -0.223
H -0.532 -2.443 -2.634 -0.159 0.906 0.667
H 0.702 -2.583 -1.434 0.227 0.225 -0.228
H 0.670 -1.160 -2.465 0.689 0.881 -0.651
H -3.278 1.095 1.598 -0.153 0.112 -0.380
H -4.074 1.745 0.258 -3.323 2.406 -1.805

## O=C(CB(O)O)/N=C/B(O)O

Energy above the relaxed shape: 2.387 eV

18
positions, forces
O -1.027 1.141 -1.565 3.778 -3.503 6.994
C -0.341 0.492 -0.298 -2.245 2.127 -5.382
C -0.520 0.999 1.099 -0.255 0.147 -0.794
B -0.616 2.584 1.198 -0.121 0.433 -0.169
O -0.338 3.147 2.404 0.025 -0.114 0.050
O -0.986 3.355 0.152 0.089 -0.046 0.373
N 0.547 -0.594 -0.433 -1.280 1.538 -0.397
C 0.109 -1.695 -0.917 -0.108 -0.347 -0.215
B 1.150 -2.883 -1.102 0.033 -0.078 0.016
O 2.430 -2.683 -0.735 -0.007 0.053 0.014
O 0.803 -4.089 -1.611 -0.016 0.068 0.021
H 0.235 0.588 1.763 0.081 -0.082 -0.118
H -1.486 0.611 1.442 -0.062 0.040 -0.024
H -0.452 4.100 2.381 -0.003 -0.003 -0.020
H -1.143 2.811 -0.632 -0.049 -0.232 -0.337
H -0.950 -1.779 -1.186 0.085 0.046 0.002
H 2.543 -1.789 -0.397 0.062 -0.033 0.000
H -0.119 -4.161 -1.854 -0.007 -0.015 -0.013

## COC(=O)[C@@H]1COC(=O)[C@H]1Cl

Energy above the relaxed shape: 2.265 eV

18
positions, forces
C 2.390 1.609 -1.356 0.024 0.007 0.033
O 1.710 0.441 -0.870 -0.080 -0.063 0.060
C 0.530 0.687 -0.300 0.089 0.112 0.017
O 0.039 1.780 -0.190 -0.015 0.024 -0.013
C -0.140 -0.581 0.164 0.969 1.342 2.292
C -1.435 -0.744 -0.434 1.772 -6.096 -9.248
O -2.227 -1.687 0.169 -0.483 0.708 2.136
C -1.936 -1.448 1.472 -0.745 -0.755 1.382
O -2.515 -1.956 2.377 0.143 -0.016 0.129
C -0.794 -0.436 1.525 0.774 0.162 1.297
Cl 0.288 -0.706 2.885 -0.013 -0.027 0.242
H 2.607 2.282 -0.531 -0.004 -0.003 -0.007
H 3.304 1.244 -1.808 -0.009 -0.003 0.004
H 1.773 2.124 -2.087 -0.010 -0.001 -0.011
H 0.568 -1.407 0.174 -0.394 -0.202 -0.335
H -1.125 -1.549 -1.549 -0.620 2.384 2.257
H -1.884 -0.028 -1.011 -1.410 2.385 -0.196
H -1.222 0.561 1.627 0.012 0.043 -0.039

## CC#CN1C(=O)CC(=O)NC1=O

Energy above the relaxed shape: 2.557 eV

18
positions, forces
C 1.339 1.690 -3.230 1.642 5.581 3.673
C 0.858 1.051 -2.079 -3.191 -2.560 5.356
C 0.346 0.512 -1.066 2.757 3.593 -6.367
N -0.150 0.036 0.036 3.788 -1.647 2.862
C 0.936 -0.546 0.991 -9.498 -1.106 1.668
O 2.047 -0.475 0.988 8.196 1.537 -2.414
C 0.335 -1.215 2.193 -2.149 4.135 1.018
C -1.152 -1.188 2.316 -2.802 -4.361 1.945
O -1.707 -1.892 3.237 1.649 3.029 -3.064
N -1.924 -0.656 1.276 1.940 -1.815 4.785
C -1.488 -0.059 0.208 0.239 0.647 -1.720
O -2.274 0.330 -0.589 -1.244 1.092 -2.069
H 1.045 1.293 -4.046 -2.136 -2.833 -5.655
H 2.382 1.629 -3.179 1.771 -0.062 -0.235
H 1.139 2.846 -3.310 0.025 -2.130 0.489
H 0.718 -2.137 2.435 0.803 -2.126 0.211
H 0.594 -0.528 3.055 0.288 -0.689 -0.804
H -2.870 -0.859 1.270 -2.079 -0.284 0.323

## C/C(=C/c1ccc(C)cc1)P(C)C

Energy above the relaxed shape: 5.384 eV

30
positions, forces
C 2.269 -1.245 -2.515 -2.507 -0.003 3.568
C 1.186 -0.846 -1.567 0.141 4.473 3.861
C 1.569 -0.005 -0.374 2.036 -6.136 -7.971
C 0.825 0.614 0.520 -6.591 5.575 4.450
C -0.247 1.538 0.097 0.170 -1.041 3.030
C -1.059 2.284 1.046 6.338 -5.110 3.094
C -0.753 2.077 2.447 -0.475 1.320 -1.258
C -1.574 2.894 3.507 1.719 -6.472 0.752
C 0.389 1.251 2.819 -6.692 5.033 3.426
C 0.997 0.568 1.967 6.930 -4.850 -6.690
P -0.625 -0.889 -2.110 1.257 0.029 1.481
C -1.365 -1.602 -0.568 1.875 -9.164 -7.041
C -0.570 -2.424 -2.970 1.240 -3.232 -3.934
H 2.070 -0.881 -3.401 -0.724 1.966 -4.648
H 2.158 -2.239 -2.560 -0.121 -3.978 -0.707
H 3.220 -1.088 -2.230 3.128 1.123 1.260
H 2.628 0.036 -0.295 0.950 -0.113 0.385
H -0.623 1.522 -0.883 0.185 0.192 -1.442
H -1.840 2.772 0.730 -4.033 2.841 -1.521
H -1.901 2.207 4.379 0.306 0.609 -1.454
H -2.409 3.233 3.081 -2.979 1.957 -1.477
H -0.953 3.510 4.000 1.894 2.962 1.226
H 0.464 1.164 3.854 0.812 -0.268 1.554
H 1.941 -0.024 2.209 -1.486 0.488 0.207
H -0.753 -2.484 -0.188 -0.372 1.616 -0.050
H -2.267 -2.157 -0.955 0.421 0.956 0.485
H -1.566 -0.910 -0.013 -2.315 7.124 6.872
H -1.584 -2.717 -3.456 1.393 0.099 1.597
H -0.035 -2.268 -3.996 -0.434 0.007 1.667
H 0.084 -3.337 -2.510 -2.066 1.995 -0.724